## Calculated tautomers (gas phase, 298.15 K, from a machine-learned potential, ±1.5 kJ/mol)

tautomer A: tautomer B | ΔH (A to B) (kJ/mol) | ΔG (A to B) (kJ/mol)
C=C(O)SCC(F)F: CC(=O)SCC(F)F | -87 | -91
C=C(O)SCC1CCC1: CC(=O)SCC1CCC1 | -89 | -92
C=C(O)SCCC#N: CC(=O)SCCC#N | -86 | -91
C=C(O)SCCF: CC(=O)SCCF | -83 | -88
C=C(O)SCCO: CC(=O)SCCO | -79 | -82
C=C(O)SCCl: CC(=O)SCCl | -81 | -84
C=C(O)SCF: CC(=O)SCF | -78 | -81
C=C(O)SCOC(F)(F)F: CC(=O)SCOC(F)(F)F | -80 | -83
C=C(O)SCOc1ccccc1: CC(=O)SCOc1ccccc1 | -78 | -81
C=C(O)SCP(C)C: CC(=O)SCP(C)C | -85 | -87
C=C(O)SCS: CC(=O)SCS | -85 | -87